# Computed conformers of C=NCCC#N (gas phase, atoms numbered as in the SMILES, hydrogens last, machine-learned potential, ±0.1 kcal/mol)

| conformer | shape | relative energy (kcal/mol) |
| --- | --- | --- |
| 1 | C1-N2-C3-C4 -113°; N2-C3-C4-C5 67° | 0.00 |
| 2 | C1-N2-C3-C4 -179°; N2-C3-C4-C5 180° | 1.85 |